Deprotonation enthalpies of CC(=O)C1CCC(C=O)CC1C(C)C, calculated (isolated molecules, 298.15 K, machine-learned potential, ±2 kJ/mol):

| ion formed | atom | deprotonation enthalpy (kJ/mol) |
| --- | --- | --- |
| [CH2-]C(=O)C1CCC(C=O)CC1C(C)C | C | 1501.3 |
| CC(=O)C1CC[C-](C=O)CC1C(C)C | C | 1501.6 |
| CC(=O)[C-]1CCC(C=O)CC1C(C)C | C | 1525.2 |